## Computed bond lengths and angles (isolated molecules, atoms numbered as in the SMILES, hydrogens last)

### FCCOCOCS

bond	length (Å)
F1-C2	1.389
C2-C3	1.504
C3-O4	1.418
O4-C5	1.402
C5-O6	1.406
O6-C7	1.406
C7-S8	1.815

angle	value (degrees)
F1-C2-C3	110.2
C2-C3-O4	111.7
C3-O4-C5	113.9
O4-C5-O6	112.2
C5-O6-C7	113.7
O6-C7-S8	114.7

### COC(=O)[SiH2]OCCC#N

bond	length (Å)
C1-O2	1.438
O2-C3	1.343
C3=O4	1.211
C3-Si5	1.912
Si5-O6	1.627
O6-C7	1.418
C7-C8	1.524
C8-C9	1.461
C9#N10	1.156

angle	value (degrees)
C1-O2-C3	115.2
O2-C3-O4	123.2
O2-C3-Si5	112.9
O4-C3-Si5	123.9
C3-Si5-O6	108.2
Si5-O6-C7	123.7
O6-C7-C8	108.7
C7-C8-C9	110.6
C8-C9-N10	178.0

### CP(C)[C@@H]1CCS[C@@]1(Cl)SC[N+](=O)[O-]

bond	length (Å)
C1-P2	1.835
P2-C3	1.836
P2-C4	1.870
C4-C5	1.525
C5-C6	1.520
C6-S7	1.819
S7-C8	1.819
C8-Cl9	1.815
C8-S10	1.812
S10-C11	1.776
C11-N12	1.517
N12=O13	1.217
N12-O14	1.218
C8-C4	1.539

angle	value (degrees)
C1-P2-C3	99.2
C1-P2-C4	97.7
C3-P2-C4	102.9
P2-C4-C5	117.4
P2-C4-C8	114.4
C5-C4-C8	105.9
C4-C5-C6	105.9
C5-C6-S7	105.0
C6-S7-C8	94.2
S7-C8-Cl9	109.8
S7-C8-S10	103.1
S7-C8-C4	106.9
Cl9-C8-S10	110.2
Cl9-C8-C4	110.0